Calculated reaction enthalpies from bond strengths (isolated molecules, 298.15 K, bond dissociation enthalpies in kJ/mol, from a machine-learned potential, ±2 kJ/mol)

O=C(CCF)OC[SiH3] + hydrogen fluoride (F) → FCCF + O=COC[SiH3]: ΔH 78.6 kJ/mol
  broken: C-C in O=C(CCF)OC[SiH3] 392.3, F-H in hydrogen fluoride (F) 570.3
  formed: C-F in FCCF 469.0, C-H in O=COC[SiH3] 415.0

O=C(CCO)OC[N+](=O)[O-] + ammonia (N) → NC[N+](=O)[O-] + O=C(O)CCO: ΔH -17.0 kJ/mol
  broken: C-O in O=C(CCO)OC[N+](=O)[O-] 372.2, N-H in ammonia (N) 448.6
  formed: C-N in NC[N+](=O)[O-] 372.2, O-H in O=C(O)CCO 465.6